## Conformers (calculated, isolated molecules, atoms numbered as in the SMILES, hydrogens last, machine-learned potential, ±0.1 kcal/mol)

### CO[C@@H]1C[C@H](COc2nc(Cl)c(Br)n2C(C)=O)C1

{"conformer": "1", "shape": "C1-O2-C3-C4 176°; C4-C5-C6-O7 -41°; C5-C6-O7-C8 -93°; C6-O7-C8-N9 -12°; C12-N14-C15-C16 -166°", "delta_e_kcal_per_mol": 0.00}
{"conformer": "2", "shape": "C1-O2-C3-C4 176°; C4-C5-C6-O7 -53°; C5-C6-O7-C8 180°; C6-O7-C8-N9 1°; C12-N14-C15-C16 -178°", "delta_e_kcal_per_mol": 1.08}
{"conformer": "3", "shape": "C1-O2-C3-C4 176°; C4-C5-C6-O7 64°; C5-C6-O7-C8 79°; C6-O7-C8-N9 5°; C12-N14-C15-C16 -166°", "delta_e_kcal_per_mol": 1.30}
{"conformer": "4", "shape": "C1-O2-C3-C4 176°; C4-C5-C6-O7 -168°; C5-C6-O7-C8 -79°; C6-O7-C8-N9 -4°; C12-N14-C15-C16 176°", "delta_e_kcal_per_mol": 1.46}
{"conformer": "5", "shape": "C1-O2-C3-C4 -73°; C4-C5-C6-O7 -171°; C5-C6-O7-C8 -180°; C6-O7-C8-N9 2°; C12-N14-C15-C16 -179°", "delta_e_kcal_per_mol": 1.48}

### CC(=O)Nc1nsc(C)c1N(C)C1(C)CCCC1

{"conformer": "1", "shape": "C1-C2-N4-C5 1°; C2-N4-C5-N6 -12°; C8-C10-N11-C12 -48°; C10-N11-C13-C14 -67°", "delta_e_kcal_per_mol": 0.00}
{"conformer": "2", "shape": "C1-C2-N4-C5 0°; C2-N4-C5-N6 -7°; C8-C10-N11-C12 -52°; C10-N11-C13-C14 169°", "delta_e_kcal_per_mol": 0.16}
{"conformer": "3", "shape": "C1-C2-N4-C5 0°; C2-N4-C5-N6 -4°; C8-C10-N11-C12 -61°; C10-N11-C13-C14 -89°", "delta_e_kcal_per_mol": 0.44}
{"conformer": "4", "shape": "C1-C2-N4-C5 0°; C2-N4-C5-N6 -4°; C8-C10-N11-C12 -66°; C10-N11-C13-C14 30°", "delta_e_kcal_per_mol": 0.45}
{"conformer": "5", "shape": "C1-C2-N4-C5 -2°; C2-N4-C5-N6 -4°; C8-C10-N11-C12 -55°; C10-N11-C13-C14 153°", "delta_e_kcal_per_mol": 0.86}

### CO[C@H]1C[C@H]2[C@@H]1CO[C@H]2NS(=O)(=O)c1ccncn1

{"conformer": "1", "shape": "C1-O2-C3-C4 76°; O8-C9-N10-S11 -70°; C9-N10-S11-O12 -174°; N10-S11-C14-C15 -127°", "delta_e_kcal_per_mol": 0.00}
{"conformer": "2", "shape": "C1-O2-C3-C4 -178°; O8-C9-N10-S11 -69°; C9-N10-S11-O12 -174°; N10-S11-C14-C15 -129°", "delta_e_kcal_per_mol": 0.05}
{"conformer": "3", "shape": "C1-O2-C3-C4 -50°; O8-C9-N10-S11 -73°; C9-N10-S11-O12 -174°; N10-S11-C14-C15 -129°", "delta_e_kcal_per_mol": 2.80}
{"conformer": "4", "shape": "C1-O2-C3-C4 75°; O8-C9-N10-S11 -115°; C9-N10-S11-O12 163°; N10-S11-C14-C15 -131°", "delta_e_kcal_per_mol": 2.80}
{"conformer": "5", "shape": "C1-O2-C3-C4 -178°; O8-C9-N10-S11 -153°; C9-N10-S11-O12 -178°; N10-S11-C14-C15 -136°", "delta_e_kcal_per_mol": 3.07}

### CO[C@H]1C[C@H]2[C@@H]1CO[C@@H]2NS(=O)(=O)c1ccncn1

{"conformer": "1", "shape": "C1-O2-C3-C4 75°; O8-C9-N10-S11 162°; C9-N10-S11-O12 -176°; N10-S11-C14-C15 140°", "delta_e_kcal_per_mol": 0.00}
{"conformer": "2", "shape": "C1-O2-C3-C4 -176°; O8-C9-N10-S11 -51°; C9-N10-S11-O12 -41°; N10-S11-C14-C15 -137°", "delta_e_kcal_per_mol": 0.28}
{"conformer": "3", "shape": "C1-O2-C3-C4 74°; O8-C9-N10-S11 -50°; C9-N10-S11-O12 -174°; N10-S11-C14-C15 -137°", "delta_e_kcal_per_mol": 0.37}
{"conformer": "4", "shape": "C1-O2-C3-C4 -178°; O8-C9-N10-S11 41°; C9-N10-S11-O12 -71°; N10-S11-C14-C15 -132°", "delta_e_kcal_per_mol": 1.04}
{"conformer": "5", "shape": "C1-O2-C3-C4 -178°; O8-C9-N10-S11 44°; C9-N10-S11-O12 -69°; N10-S11-C14-C15 -135°", "delta_e_kcal_per_mol": 1.06}

### C=CCc1cccnc1CN

{"conformer": "1", "shape": "C1-C2-C3-C4 1°; C2-C3-C4-C5 -94°; N8-C9-C10-N11 -100°; C9-C10-N11-H22 63°", "delta_e_kcal_per_mol": 0.00}
{"conformer": "2", "shape": "C1-C2-C3-C4 2°; C2-C3-C4-C5 -94°; N8-C9-C10-N11 4°; C9-C10-N11-H22 -54°", "delta_e_kcal_per_mol": 0.19}
{"conformer": "3", "shape": "C1-C2-C3-C4 122°; C2-C3-C4-C5 103°; N8-C9-C10-N11 -75°; C9-C10-N11-H22 -61°", "delta_e_kcal_per_mol": 0.25}
{"conformer": "4", "shape": "C1-C2-C3-C4 -123°; C2-C3-C4-C5 -96°; N8-C9-C10-N11 -1°; C9-C10-N11-H22 -56°", "delta_e_kcal_per_mol": 0.54}
{"conformer": "5", "shape": "C1-C2-C3-C4 -121°; C2-C3-C4-C5 87°; N8-C9-C10-N11 104°; C9-C10-N11-H22 -178°", "delta_e_kcal_per_mol": 0.85}

### C#CN1C[C@H](S(C)(=O)=O)CC1=O

{"conformer": "1", "shape": "C4-C5-S6-C7 -61°", "delta_e_kcal_per_mol": 0.00}
{"conformer": "2", "shape": "C4-C5-S6-C7 176°", "delta_e_kcal_per_mol": 0.54}
{"conformer": "3", "shape": "C4-C5-S6-C7 175°", "delta_e_kcal_per_mol": 1.65}
{"conformer": "4", "shape": "C4-C5-S6-C7 69°", "delta_e_kcal_per_mol": 2.13}
{"conformer": "5", "shape": "C4-C5-S6-C7 -68°", "delta_e_kcal_per_mol": 2.26}